## Reaction enthalpies from bond strengths, calculated (isolated molecules, 298.15 K, bond dissociation enthalpies in kcal/mol, ±0.5 kcal/mol)

CCc1nnn[nH]1 + methane, C → CCCc1nnn[nH]1 + hydrogen, [H][H]: ΔH 12.2 kcal/mol
  broken: C-H in CCc1nnn[nH]1 101.6, C-H in methane, C 104.7
  formed: C-C in CCCc1nnn[nH]1 90.0, H-H in hydrogen, [H][H] 104.1

CCC=CN=[N+]=[N-] + water, O → ethanol, CCO + C=CN=[N+]=[N-]: ΔH 13.9 kcal/mol
  broken: C-C in CCC=CN=[N+]=[N-] 102.2, O-H in water, O 118.6
  formed: C-O in ethanol, CCO 93.9, C-H in C=CN=[N+]=[N-] 113.0

CSCCCCBr + hydrogen peroxide, OO → CSCCO + OCCBr: ΔH -51.1 kcal/mol
  broken: C-C in CSCCCCBr 86.8, O-O in hydrogen peroxide, OO 50.1
  formed: C-O in CSCCO 95.0, C-O in OCCBr 93.0

NC(=O)C=O + chloromethane, CCl → CNC(=O)C=O + hydrogen chloride, Cl: ΔH -2.6 kcal/mol
  broken: N-H in NC(=O)C=O 117.3, C-Cl in chloromethane, CCl 83.6
  formed: N-C in CNC(=O)C=O 100.5, H-Cl in hydrogen chloride, Cl 103.0

COC(=O)C=CC(C)C + hydrogen bromide, Br → COC(=O)C=CC(C)(C)Br + hydrogen, [H][H]: ΔH 10.8 kcal/mol
  broken: C-H in COC(=O)C=CC(C)C 80.2, Br-H in hydrogen bromide, Br 87.2
  formed: C-Br in COC(=O)C=CC(C)(C)Br 52.5, H-H in hydrogen, [H][H] 104.1